Heats of reaction (computed, isolated molecules, 298.15 K, machine-learned potential, ±3 kJ/mol)

reaction	type	heat of reaction (kJ/mol)
C#CCC(C)CCN + methane, C -> C#CCC(C)CC + methylamine, CN	exchange of groups with methane	18.3
C#CCC(C)CCN + chlorine, ClCl -> C#CCC(CCl)CCN + hydrogen chloride, Cl	chlorination of a saturated carbon	-123.6
C#CCC(C)CCN + hydrogen, [H][H] -> C=CCC(C)CCN	hydrogenation of the C#C bond to C=C	-164.6
C#CCC(C)CCN + chlorine, ClCl -> C#CCC(C)CC(N)Cl + hydrogen chloride, Cl	chlorination of a saturated carbon	-156.4
CS(=O)(=O)CNC(=O)CCO -> C=CC(=O)NCS(C)(=O)=O + water, O	loss of water	50.2
CS(=O)(=O)CNC(=O)CCO + methane, C -> CCC(=O)NCS(C)(=O)=O + methanol, CO	exchange of groups with methane	39.4
CS(=O)(=O)CNC(=O)CCO + methane, C -> 1-propanol, CCCO + CS(=O)(=O)CNC=O	exchange of groups with methane	56.1
CS(=O)(=O)CNC(=O)CCO + chlorine, ClCl -> CS(=O)(=O)C(Cl)NC(=O)CCO + hydrogen chloride, Cl	chlorination of a saturated carbon	-96.9
CS(=O)(=O)CNC(=O)CCO + chlorine, ClCl -> O=C(CCO)NCS(=O)(=O)CCl + hydrogen chloride, Cl	chlorination of a saturated carbon	-85.5
CS(=O)(=O)CNC(=O)CCO -> CS(=O)(=O)CNC(=O)CC=O + hydrogen, [H][H]	loss of hydrogen from the alcohol	90.1
CS(=O)(=O)CNC(=O)CCO + water, O -> CS(=O)(=O)CN + O=C(O)CCO	hydrolysis of the C(=O)-N bond	29.8